Calculated bond strengths (gas phase, 298.15 K, ±0.02 eV)

**CSC1CCC=CC1C=O**

| bond | radicals formed | bond dissociation enthalpy (eV) |
| --- | --- | --- |
| C-H | CSC1CCC=[C]C1C=O + [H] | 4.775 |
| C-H | CSC1CC[C]=CC1C=O + [H] | 4.744 |
| C-H | CSC1[CH]CC=CC1C=O + [H] | 4.252 |
| C-H | [CH2]SC1CCC=CC1C=O + [H] | 4.049 |
| C-H | CS[C]1CCC=CC1C=O + [H] | 3.939 |
| C-H | CSC1CCC=CC1[C]=O + [H] | 3.870 |
| C-H | CSC1C[CH]C=CC1C=O + [H] | 3.649 |
| C-H | CSC1CCC=C[C]1C=O + [H] | 3.295 |
| C-S | [CH3] + O=CC1C=CCCC1[S] | 3.185 |
| C-S | C[S] + O=CC1[CH]CCC=C1 | 3.123 |
| C-C | CSC1[CH]C=CCC1 + [CH]=O | 2.886 |

**c1ccc(CC2COC(C3CC3)C2)cc1**

| bond | radicals formed | bond dissociation enthalpy (eV) |
| --- | --- | --- |
| C-H | [c]1ccc(CC2COC(C3CC3)C2)cc1 + [H] | 4.896 |
| C-H | [c]1cccc(CC2COC(C3CC3)C2)c1 + [H] | 4.878 |
| C-H | [c]1ccccc1CC1COC(C2CC2)C1 + [H] | 4.877 |
| C-H | [CH]1CC1C1CC(Cc2ccccc2)CO1 + [H] | 4.726 |
| C-H | c1ccc(CC2COC([C]3CC3)C2)cc1 + [H] | 4.639 |
| C-C | [c]1ccccc1 + [CH2]C1COC(C2CC2)C1 | 4.459 |
| C-H | [CH]1C(Cc2ccccc2)COC1C1CC1 + [H] | 4.279 |
| C-H | c1ccc(C[C]2COC(C3CC3)C2)cc1 + [H] | 4.203 |
| C-C | [CH]1CC(Cc2ccccc2)CO1 + [CH]1CC1 | 4.106 |
| C-H | [CH]1OC(C2CC2)CC1Cc1ccccc1 + [H] | 4.045 |
| C-H | c1ccc(CC2CO[C](C3CC3)C2)cc1 + [H] | 3.978 |
| C-H | [CH](c1ccccc1)C1COC(C2CC2)C1 + [H] | 3.834 |
| C-C | [CH2]c1ccccc1 + [CH]1COC(C2CC2)C1 | 3.292 |

**N#CCNS(=O)(=O)c1cccc(S)c1**

| bond | radicals formed | bond dissociation enthalpy (eV) |
| --- | --- | --- |
| C-H | N#CCNS(=O)(=O)c1[c]ccc(S)c1 + [H] | 4.984 |
| C-H | N#CCNS(=O)(=O)c1[c]c(S)ccc1 + [H] | 4.929 |
| C-H | N#CCNS(=O)(=O)c1cc[c]c(S)c1 + [H] | 4.913 |
| C-H | N#CCNS(=O)(=O)c1c[c]cc(S)c1 + [H] | 4.912 |
| C-C | [C]#N + [CH2]NS(=O)(=O)c1cccc(S)c1 | 4.839 |
| N-H | N#CC[N]S(=O)(=O)c1cccc(S)c1 + [H] | 4.468 |
| C-S | N#CCNS(=O)(=O)c1c[c]ccc1 + [SH] | 3.812 |
| C-H | N#C[CH]NS(=O)(=O)c1cccc(S)c1 + [H] | 3.768 |
| C-S | N#CCN[S](=O)=O + Sc1c[c]ccc1 | 3.738 |
| S-H | N#CCNS(=O)(=O)c1cccc([S])c1 + [H] | 3.543 |
| C-N | [CH2]C#N + [NH]S(=O)(=O)c1cccc(S)c1 | 3.508 |
| N-S | N#CC[NH] + O=[S](=O)c1cccc(S)c1 | 3.204 |

**Fc1nc2ccc(Br)cc2[nH]1**

| bond | radicals formed | bond dissociation enthalpy (eV) |
| --- | --- | --- |
| C-F | [F] + Brc1ccc2n[c][nH]c2c1 | 5.631 |
| C-H | Fc1nc2ccc(Br)[c]c2[nH]1 + [H] | 4.990 |
| C-H | Fc1nc2[c]cc(Br)cc2[nH]1 + [H] | 4.988 |
| C-H | Fc1nc2c[c]c(Br)cc2[nH]1 + [H] | 4.961 |
| N-H | FC1=Nc2ccc(Br)cc2[N]1 + [H] | 4.120 |
| C-Br | Fc1nc2cc[c]cc2[nH]1 + [Br] | 3.559 |

**OC(CF)C1CCC1**

| bond | radicals formed | bond dissociation enthalpy (eV) |
| --- | --- | --- |
| C-F | [CH2]C(O)C1CCC1 + [F] | 4.942 |
| O-H | [O]C(CF)C1CCC1 + [H] | 4.666 |
| C-H | OC([CH]F)C1CCC1 + [H] | 4.381 |
| C-H | OC(CF)C1[CH]CC1 + [H] | 4.368 |
| C-H | OC(CF)C1C[CH]C1 + [H] | 4.337 |
| C-H | OC(CF)[C]1CCC1 + [H] | 4.328 |
| C-O | [OH] + FC[CH]C1CCC1 | 4.161 |
| C-H | O[C](CF)C1CCC1 + [H] | 4.056 |
| C-C | O[CH]C1CCC1 + [CH2]F | 3.842 |
| C-C | O[CH]CF + [CH]1CCC1 | 3.809 |

**CC(C)(C)CCCCCF**

| bond | radicals formed | bond dissociation enthalpy (eV) |
| --- | --- | --- |
| C-F | [CH2]CCCCC(C)(C)C + [F] | 4.876 |
| C-H | [CH2]C(C)(C)CCCCCF + [H] | 4.393 |
| C-H | CC(C)(C)CCC[CH]CF + [H] | 4.295 |
| C-H | CC(C)(C)CCCC[CH]F + [H] | 4.283 |
| C-H | CC(C)(C)[CH]CCCCF + [H] | 4.279 |
| C-H | CC(C)(C)CC[CH]CCF + [H] | 4.270 |
| C-H | CC(C)(C)C[CH]CCCF + [H] | 4.229 |
| C-C | [CH2]CCCC(C)(C)C + [CH2]F | 3.954 |
| C-C | [CH2]CCC(C)(C)C + [CH2]CF | 3.878 |
| C-C | [CH2]C(C)(C)C + [CH2]CCCF | 3.815 |
| C-C | [CH2]CC(C)(C)C + [CH2]CCF | 3.803 |
| C-C | [CH3] + C[C](C)CCCCCF | 3.746 |
| C-C | C[C](C)C + [CH2]CCCCF | 3.688 |

**CCC(Cl)Cc1ccccc1**

| bond | radicals formed | bond dissociation enthalpy (eV) |
| --- | --- | --- |
| C-H | CCC(Cl)Cc1cc[c]cc1 + [H] | 4.899 |
| C-H | CCC(Cl)Cc1c[c]ccc1 + [H] | 4.884 |
| C-H | CCC(Cl)Cc1[c]cccc1 + [H] | 4.879 |
| C-C | [CH2]C(Cl)CC + [c]1ccccc1 | 4.459 |
| C-H | [CH2]CC(Cl)Cc1ccccc1 + [H] | 4.405 |
| C-H | C[CH]C(Cl)Cc1ccccc1 + [H] | 4.249 |
| C-H | CC[C](Cl)Cc1ccccc1 + [H] | 4.193 |
| C-C | [CH3] + [CH2]C(Cl)Cc1ccccc1 | 3.909 |
| C-C | [CH2]C + Cl[CH]Cc1ccccc1 | 3.840 |
| C-H | CCC(Cl)[CH]c1ccccc1 + [H] | 3.839 |
| C-Cl | CC[CH]Cc1ccccc1 + [Cl] | 3.742 |
| C-C | CC[CH]Cl + [CH2]c1ccccc1 | 3.327 |

**OCCCCCc1ccccc1**

| bond | radicals formed | bond dissociation enthalpy (eV) |
| --- | --- | --- |
| C-H | OCCCCCc1cc[c]cc1 + [H] | 4.895 |
| C-H | OCCCCCc1[c]cccc1 + [H] | 4.870 |
| C-H | OCCCCCc1c[c]ccc1 + [H] | 4.867 |
| O-H | [O]CCCCCc1ccccc1 + [H] | 4.530 |
| C-C | [CH2]CCCCO + [c]1ccccc1 | 4.450 |
| C-H | OC[CH]CCCc1ccccc1 + [H] | 4.268 |
| C-H | OCC[CH]CCc1ccccc1 + [H] | 4.260 |
| C-H | OCCC[CH]Cc1ccccc1 + [H] | 4.184 |
| C-H | O[CH]CCCCc1ccccc1 + [H] | 4.117 |
| C-O | [OH] + [CH2]CCCCc1ccccc1 | 4.070 |
| C-C | [CH2]CCO + [CH2]Cc1ccccc1 | 3.878 |
| C-C | [CH2]CO + [CH2]CCc1ccccc1 | 3.862 |
| C-H | OCCCC[CH]c1ccccc1 + [H] | 3.814 |
| C-C | [CH2]O + [CH2]CCCc1ccccc1 | 3.724 |
| C-C | [CH2]CCCO + [CH2]c1ccccc1 | 3.348 |